Geometry and vibrations of CC(=O)O/C=C(\C1CC1)C(F)(F)F, C8H9F3O2, computed (gas phase, Å, at the energy minimum)

22
CC(=O)O/C=C(\C1CC1)C(F)(F)F
C 1.4919 0.9059 1.0781
H 0.0852 2.5209 1.6424
O -0.0777 -1.3321 -0.1818
F -1.8797 2.8041 -0.0042
H 0.0742 -4.5716 0.2619
C -1.5185 1.9753 -0.9955
O -1.7124 -2.8717 -0.4740
C -0.5774 -2.6106 -0.1991
C -0.9420 -0.3331 -0.5418
F -2.6446 1.4552 -1.4928
H -1.9298 -0.6556 -0.8291
H 2.5585 0.7536 1.0245
H 1.6750 3.1230 0.9890
H 1.2551 -3.5811 -0.6258
C 0.8056 1.4272 -0.1513
C 0.5013 -3.5811 0.1594
H 0.9559 0.1826 1.6716
C 0.9693 2.3105 1.0618
F -0.9782 2.7416 -1.9544
C -0.5421 0.9383 -0.5321
H 0.9861 -3.2742 1.0829
H 1.4440 1.6728 -0.9896

Frequencies (harmonic, cm-1): 33, 41, 55, 78, 89, 97, 154, 181, 248, 275, 300, 352, 387, 415, 469, 528, 579, 596, 630, 670, 710, 763, 807, 835, 885, 931, 938, 965, 1013, 1053, 1064, 1072, 1086, 1127, 1131, 1168, 1177, 1206, 1227, 1232, 1239, 1348, 1359, 1411, 1442, 1478, 1480, 1486, 1520, 1738, 1832, 3067, 3142, 3156, 3158, 3163, 3187, 3243, 3243, 3256
Zero-point energy: 102.2 kcal/mol
Entropy at 298.15 K (vibrations below 60 cm^-1 counted as 60): 484.8 J/(mol K)
Rotational constants (GHz): 1.179, 0.504, 0.386